## Computed conformers of CN[C@@]1(C(F)(F)F)C[C@H](O)C[C@@H]2CC[C@]21N(C)CF (gas phase, atoms numbered as in the SMILES, hydrogens last, ±0.4 kJ/mol)

conformer: shape, energy above the lowest (kJ/mol)
1: C1-N2-C3-C4 -80°; N2-C3-C4-F5 175°; C8-C9-O10-H27 62°; C14-C15-N16-C17 38°; C15-N16-C18-F19 80°; N2 on C3 axial; C4 on C3 equatorial; O10 on C9 equatorial; C13 on C12 equatorial; C14 on C15 equatorial; N16 on C15 axial, 0.00
2: C1-N2-C3-C4 -78°; N2-C3-C4-F5 58°; C8-C9-O10-H27 178°; C14-C15-N16-C17 -151°; C15-N16-C18-F19 -103°; N2 on C3 axial; C4 on C3 equatorial; O10 on C9 equatorial; C13 on C12 equatorial; C14 on C15 equatorial; N16 on C15 axial, 7.31
3: C1-N2-C3-C4 -75°; N2-C3-C4-F5 -59°; C8-C9-O10-H27 -178°; C14-C15-N16-C17 54°; C15-N16-C18-F19 -92°; N2 on C3 axial; C4 on C3 equatorial; O10 on C9 equatorial; C13 on C12 equatorial; C14 on C15 equatorial; N16 on C15 axial, 8.61
4: C1-N2-C3-C4 51°; N2-C3-C4-F5 42°; C8-C9-O10-H27 59°; C14-C15-N16-C17 35°; C15-N16-C18-F19 81°; N2 on C3 axial; C4 on C3 equatorial; O10 on C9 equatorial; C13 on C12 equatorial; C14 on C15 equatorial; N16 on C15 axial, 18.33
5: C1-N2-C3-C4 48°; N2-C3-C4-F5 53°; C8-C9-O10-H27 -55°; C14-C15-N16-C17 -71°; C15-N16-C18-F19 -84°; hydrogen bond O10-H···N16 1.96 Å, 24.92